Reaction enthalpies from bond strengths, calculated (isolated molecules, 298.15 K, bond dissociation enthalpies in kcal/mol, ±0.5 kcal/mol)

NC(=O)N1CC1 + [H][H] -> N + O=CN1CC1; broken N-C in NC(=O)N1CC1 100.5, H-H in [H][H] 104.1; formed N-H in N 107.2, C-H in O=CN1CC1 94.2; ΔH 204.6 - 201.4 = 3.2 kcal/mol

Nc1ccc(N2CC2)cc1 + ClCl -> Nc1ccc(N2CC2Cl)cc1 + Cl; broken C-H in Nc1ccc(N2CC2)cc1 104.2, Cl-Cl in ClCl 57.8; formed C-Cl in Nc1ccc(N2CC2Cl)cc1 88.8, H-Cl in Cl 103.0; ΔH 162.0 - 191.8 = -29.8 kcal/mol